## Bonds broken and formed, calculated (isolated molecules, 298.15 K, bond dissociation enthalpies in kcal/mol, ±0.5 kcal/mol)

CSCC=CCOO + [H][H] (hydrogen) -> O (water) + CSCC=CCO
Broken: O-O in CSCC=CCOO 44.8, H-H in [H][H] (hydrogen) 104.1
Formed: O-H in O (water) 118.6, O-H in CSCC=CCO 105.5
ΔH = 148.9 - 224.1 = -75.2 kcal/mol